## Electron affinities of radicals, computed (isolated molecules, 298.15 K, ±0.4 kcal/mol)

radical: anion, electron affinity (kcal/mol)
O=C[C]1C=CC1: O=C[C-]1C=CC1, 37.6
[O]B(O)C1C=CC1: [O-]B(O)C1C=CC1, 69.7